**Isomers of C13H19N3O3, computed (gas phase, 298.15 K, ±0.3 kcal/mol)**

| isomer | ΔH relative to the lowest isomer listed (kcal/mol) |
| --- | --- |
| C[C@@H]1CC[C@@H](N)[C@@]2(C=O)C[C@H](/C=N\O)[C@]2(O)[C@H]1C#N | 4.9 |
| C[C@@H]1CC[C@@H](N)[C@@]2(C=O)C[C@@H](/C=N\O)[C@]2(O)[C@@H]1C#N | 1.8 |
| C[C@@H]1CC[C@@H](N)[C@]2(C=O)C[C@H](/C=N\O)[C@]2(O)[C@H]1C#N | 1.6 |
| C[C@@H]1CC[C@@H](N)[C@]2(C=O)C[C@@H](/C=N\O)[C@]2(O)[C@H]1C#N | 0.0 |